## Isomers (calculated, gas phase, 298.15 K)

### C8H9BrN2S (±0.2 kcal/mol)

isomer	enthalpy above the lowest of these (kcal/mol)
Br[C@]12CC[C@H]1Cc1snnc1C2	0.0
Br[C@]12CC[C@@H]1Cc1snnc1C2	4.5

### CH5BN2O4 (±0.4 kcal/mol)

isomer	enthalpy above the lowest of these (kcal/mol)
NN(B(O)O)C(=O)O	0.0
O=C(NO)NB(O)O	16.3

### C8H16O3 (±0.2 kcal/mol)

isomer	enthalpy above the lowest of these (kcal/mol)
OCC[C@H](O)[C@@H](O)C1CCC1	0.0
OCC[C@H](O)[C@H](O)C1CCC1	0.1

### C10H12S (±0.5 kcal/mol)

isomer	enthalpy above the lowest of these (kcal/mol)
CSC/C=C/c1ccccc1	0.0
S/C=C\CCc1ccccc1	0.3
SC/C=C/Cc1ccccc1	1.3
C(=C\c1cccs1)/CC1CC1	23.3

### C19H16N4 (±0.3 kcal/mol)

isomer	enthalpy above the lowest of these (kcal/mol)
C(#CC1(/C=N/c2cccc3ccccc23)CCC1)c1nc[nH]n1	0.0
C(#CC1(/C=N\c2cccc3ccccc23)CCC1)c1nc[nH]n1	2.4

### C7H11NO2 (±0.2 kcal/mol)

isomer	enthalpy above the lowest of these (kcal/mol)
CC[C@H]1C(=O)N[C@@H]1[C@@H]1CO1	0.0
CC[C@H]1C(=O)N[C@@H]1[C@H]1CO1	0.1
CC[C@H]1C(=O)N[C@H]1[C@@H]1CO1	0.8
CC[C@H]1C(=O)N[C@H]1[C@H]1CO1	1.1

### C10H19NO2 (±0.2 kcal/mol)

isomer	enthalpy above the lowest of these (kcal/mol)
CC[C@H]1C[C@@H](C(N)=O)CC[C@@H]1OC	0.0
CC[C@H]1C[C@@H](C(N)=O)CC[C@H]1OC	0.3
CC[C@H]1C[C@H](C(N)=O)CC[C@H]1OC	0.4
CC[C@H]1C[C@H](C(N)=O)CC[C@@H]1OC	1.1

### C12H18F3NOS (±0.3 kcal/mol)

isomer	enthalpy above the lowest of these (kcal/mol)
FC(F)(F)[C@H]1CC[C@]2(OC3CCC3)SCNC[C@H]12	0.0
FC(F)(F)[C@H]1CC[C@@]2(OC3CCC3)SCNC[C@H]12	0.5
FC(F)(F)[C@H]1CC[C@]2(OC3CCC3)SCNC[C@@H]12	4.2
FC(F)(F)[C@H]1CC[C@@]2(OC3CCC3)SCNC[C@@H]12	7.1